# Calculated heats of reaction (gas phase, 298.15 K, ±0.02 eV)

{"reaction": "C=CCN=CCN + hydrogen bromide, Br -> NCC=NCCCBr", "heat_of_reaction_ev": -0.826, "delta_g_ev": -0.337}
{"reaction": "C=CCN=CCN + hydrogen, [H][H] -> C=CCNCCN", "heat_of_reaction_ev": -0.879, "delta_g_ev": -0.476}
{"reaction": "C=CCN=CCN + water, O -> CC(O)CN=CCN", "heat_of_reaction_ev": -0.659, "delta_g_ev": -0.156}
{"reaction": "C=CCN=CCN + hydrogen chloride, Cl -> CC(Cl)CN=CCN", "heat_of_reaction_ev": -0.823, "delta_g_ev": -0.347}
{"reaction": "C=CCN=CCN + bromine, BrBr -> NCC=NCC(Br)CBr", "heat_of_reaction_ev": -1.297, "delta_g_ev": -0.780}
{"reaction": "C=CCN=CCN + hydrogen bromide, Br -> CC(Br)CN=CCN", "heat_of_reaction_ev": -0.907, "delta_g_ev": -0.425}
{"reaction": "C=CCN=CCN + chlorine, ClCl -> C=CCN=CC(N)Cl + hydrogen chloride, Cl", "heat_of_reaction_ev": -1.473, "delta_g_ev": -1.428}
{"reaction": "C=CCN=CCN + chlorine, ClCl -> C=CC(Cl)N=CCN + hydrogen chloride, Cl", "heat_of_reaction_ev": -1.391, "delta_g_ev": -1.352}